Calculated positions (Å), relaxed positions (Å), forces (meV/Å, ±9) and work on the way back, half of force times distance (meV), a distorted molecule. Atoms in the order of the SMILES, hydrogens last

# C#CCC/C(=N\O)[C@H]1CO1

Positions:
C1 0.074 0.509 -2.928
C2 0.440 -0.241 -2.323
C3 1.311 -0.941 -1.284
C4 1.283 -0.545 -0.012
C5 -0.096 -0.277 0.538
N6 -0.735 -1.101 1.199
O7 -0.095 -2.277 1.186
C8 -0.817 1.049 0.540
C9 -1.892 1.638 1.615
O10 -0.558 1.991 1.693
H11 -0.777 1.145 -3.939
H12 2.424 -0.659 -1.586
H13 0.973 -2.017 -1.100
H14 1.978 -0.873 0.864
H15 1.777 0.732 0.239
H16 -0.780 -2.959 1.484
H17 -0.737 1.653 -0.538
H18 -1.914 0.781 2.459
H19 -2.549 2.304 1.500

Relaxed positions:
C1 -0.030 0.416 -3.066
C2 0.597 -0.214 -2.250
C3 1.343 -0.956 -1.236
C4 1.295 -0.279 0.142
C5 -0.106 -0.158 0.664
N6 -0.782 -1.116 1.172
O7 -0.040 -2.309 1.186
C8 -0.780 1.163 0.600
C9 -1.676 1.610 1.658
O10 -0.334 2.108 1.584
H11 -0.576 0.960 -3.796
H12 2.382 -1.048 -1.553
H13 0.936 -1.963 -1.153
H14 1.883 -0.873 0.841
H15 1.732 0.716 0.082
H16 -0.652 -2.921 1.599
H17 -0.879 1.582 -0.395
H18 -1.869 0.942 2.486
H19 -2.441 2.339 1.429

Forces:
C1 -15213 23418 -22452
C2 12811 -21503 20079
C3 1860 -2745 -7159
C4 776 8888 10214
C5 67 2882 253
N6 -2506 -1260 1039
O7 -530 -4151 1002
C8 -766 4449 -1011
C9 7380 -10348 2023
O10 1777 357 -1761
H11 3453 -2080 3921
H12 -2054 -1853 -252
H13 1075 630 -1653
H14 -1367 -828 -2171
H15 -1260 -2902 -1400
H16 1512 1603 -473
H17 -297 -1583 3077
H18 -1548 2024 -1968
H19 -5166 5001 -1307

Work:
C1 1251
C2 1448
C3 -121
C4 1973
C5 187
N6 54
O7 52
C8 209
C9 985
O10 316
H11 820
H12 399
H13 41
H14 90
H15 161
H16 100
H17 297
H18 102
H19 -145

Sum of the work: 8220 meV. Energy above the relaxed shape: 9079 meV